Acidities of COC(=O)C1CCCS1, computed (isolated molecules, 298.15 K, machine-learned potential, ±2 kJ/mol):

| ion formed | atom | deprotonation enthalpy (kJ/mol) |
| --- | --- | --- |
| COC(=O)[C-]1CCCS1 | C | 1537 |